Calculated geometry (gas phase, Å, at the energy minimum)

16
C4H9NO2
H 0.23 2.57 -0.97
H 1.35 -2.06 0.30
C 1.16 -1.48 1.21
O 2.22 -1.48 2.03
C -1.04 0.40 -0.25
C 0.19 1.75 -1.70
O 0.11 0.50 -1.07
H -1.07 1.23 0.46
N 0.09 -0.87 1.49
H -1.94 0.43 -0.87
C -0.96 -0.91 0.49
H -0.82 -1.72 -0.24
H -1.91 -1.08 1.00
H 1.97 -0.94 2.79
H 1.10 1.76 -2.30
H -0.67 1.92 -2.36
SMILES: COCC/N=C/O

21
C6H11NO3
H -0.94 1.03 0.78
H -0.05 -0.12 -3.75
H -0.23 -2.56 -1.16
H 3.05 2.24 1.92
C -0.21 0.28 1.07
O 0.91 0.78 1.69
O 0.03 2.87 1.70
C 0.93 2.13 1.95
H -1.06 -1.58 -3.80
O -0.74 -0.72 -1.95
H -1.86 -2.28 0.73
C -0.29 -1.05 -3.24
H -2.24 -0.67 0.12
H 2.36 1.92 3.51
H -1.92 -2.39 -1.67
H 2.24 3.56 2.80
N -0.28 -0.96 0.90
C -1.08 -1.87 -1.20
C 2.23 2.50 2.59
H 0.61 -1.68 -3.19
C -1.46 -1.43 0.19
SMILES: COCC/N=C/OC(C)=O

21
C6H11NO3
C -1.82 -1.49 2.44
H -0.80 0.62 -3.53
H -2.10 -2.40 2.97
H 1.31 2.71 0.07
C -0.34 -1.50 2.19
O 0.02 -0.35 1.54
H -2.08 -0.62 3.03
H 2.00 -0.98 1.59
H 0.06 2.27 -1.95
H -2.34 -1.42 1.49
C 0.62 1.45 -1.50
H 0.73 -0.29 -3.44
C 0.85 1.72 -0.03
H 1.58 1.36 -2.01
O -0.10 0.24 -1.62
N 1.78 0.75 0.51
C -0.24 -0.14 -2.97
C 1.35 -0.21 1.20
H -0.80 -1.07 -2.98
H -0.11 1.73 0.49
O 0.43 -2.36 2.50
SMILES: COCC/N=C\OC(C)=O

18
C4H11NOSi
C -0.83 -0.05 -1.25
H 0.36 -1.60 -2.14
H 2.55 -2.21 -1.29
H -1.71 -0.39 -1.81
O 1.33 -0.70 -0.56
H -2.15 1.02 2.87
N -1.27 0.36 0.07
C 2.27 -1.73 -0.35
H -2.23 3.30 2.08
H 3.14 -1.29 0.11
H -0.32 2.17 -0.19
H 1.86 -2.50 0.32
H -0.28 -1.99 -0.53
C 0.15 -1.19 -1.15
Si -1.40 2.09 2.19
C -0.91 1.51 0.47
H -0.36 0.78 -1.80
H -0.18 2.43 2.95
SMILES: COCC/N=C/[SiH3]

27
C7H17NOSi
C 2.44 0.58 -0.45
Si -1.51 0.07 0.07
C -1.18 -0.73 -1.59
H -1.28 -0.02 -2.41
H -1.99 -2.02 1.30
H 3.20 -0.86 1.60
H -1.48 -0.75 2.41
H 2.22 -2.27 1.11
C -0.45 1.56 0.57
C 1.34 1.50 -0.95
N 0.65 2.09 0.17
H 0.69 0.94 -1.63
H -0.87 2.07 1.45
H -1.92 -1.52 -1.74
H 3.56 -1.72 0.08
H -3.98 -0.10 -0.05
H -0.19 -1.18 -1.62
H -3.50 1.19 1.05
H 3.02 1.09 0.33
H -3.43 1.45 -0.69
C 2.76 -1.39 0.75
H -0.28 -1.58 1.42
H 1.81 2.31 -1.52
O 1.83 -0.58 0.07
C -3.27 0.71 0.10
H 3.11 0.31 -1.27
C -1.29 -1.19 1.43
SMILES: COCC/N=C\[Si](C)(C)C

16
C4H8N2O2
C -0.84 0.15 -0.29
H -0.93 -0.92 -0.47
H 1.40 -3.00 0.38
N 0.24 0.80 -0.33
C 1.47 0.09 -0.64
N -2.02 2.19 0.19
H -1.12 2.61 0.13
H -2.85 2.72 0.39
C -2.14 0.86 0.00
O -3.18 0.23 0.05
H 2.21 0.39 0.12
O 1.38 -1.30 -0.72
C 1.47 -1.93 0.55
H 0.67 -1.62 1.22
H 1.81 0.45 -1.61
H 2.43 -1.71 1.02
SMILES: COC/N=C/C(N)=O